Bonds broken and formed, computed (isolated molecules, 298.15 K, bond dissociation enthalpies in kJ/mol, ±3 kJ/mol):

CC(=O)OCCCCCCc1ccccc1 + F → CC(=O)OCCCF + CCCc1ccccc1
Broken: C-C in CC(=O)OCCCCCCc1ccccc1 373, F-H in F 570
Formed: C-F in CC(=O)OCCCF 475, C-H in CCCc1ccccc1 425
ΔH = 943 - 900 = 43 kJ/mol